## Geometry (calculated, gas phase, Å, at the energy minimum)

28
C10H16O2
H -2.104 -1.177 -0.126
C 2.568 -0.981 -1.306
C 2.486 -0.565 1.152
H 3.562 -0.389 1.159
H 2.173 -0.713 -2.286
C -3.204 -0.050 1.975
H 3.209 1.519 -0.447
C -2.035 -0.107 -0.320
H -2.349 -0.569 2.411
H -2.733 1.236 -1.945
C 1.891 -0.164 -0.202
H 3.643 -0.797 -1.306
H -3.641 0.631 2.697
H 0.208 -1.567 -0.048
C 0.426 -0.511 -0.194
H 2.407 -2.049 -1.155
H 2.037 0.014 1.959
O -2.943 1.888 0.602
H -3.931 -0.811 1.689
C -2.763 0.700 0.752
C -0.595 0.333 -0.345
H 1.684 1.932 0.336
C 2.137 1.320 -0.444
H -0.435 1.394 -0.490
O -3.075 -0.699 -2.397
H 1.734 1.636 -1.407
C -2.670 0.171 -1.669
H 2.315 -1.623 1.355

Structure: CC(=O)[C@@H](C=O)/C=C/C(C)(C)C

28
C10H16O2
C 2.796 -0.087 -1.544
H 1.128 1.761 -1.493
C -2.615 -0.170 -0.624
H 2.339 0.351 1.118
C 0.648 0.958 -0.943
H 3.346 0.771 -1.155
O -2.846 -1.337 -0.820
H -3.211 0.628 -1.096
C 1.490 -0.294 -0.774
H -0.994 0.399 3.060
H -1.022 2.189 -0.734
C 0.785 -1.526 -1.351
C -2.044 0.512 2.789
C -1.495 0.317 0.281
H -2.483 -0.487 2.781
H -0.986 -0.559 0.670
H 0.558 -1.378 -2.406
O -2.731 2.142 1.182
H 2.599 0.087 -2.602
C 1.839 -0.523 0.701
C -0.588 1.222 -0.509
H -2.554 1.141 3.512
C -2.147 1.109 1.416
H 3.433 -0.968 -1.457
H 0.956 -0.725 1.305
H 1.438 -2.397 -1.264
H 2.509 -1.378 0.795
H -0.149 -1.756 -0.841

Structure: CC(=O)[C@@H](C=O)/C=C\C(C)(C)C

19
C7H8F2O2
C 0.137 -1.020 -1.653
C -0.096 0.029 -0.869
O -2.085 0.295 1.935
O 0.401 2.302 0.642
C 0.049 -0.924 -3.133
C -0.074 -0.032 0.627
F -0.912 -1.769 -3.598
F 1.219 -1.324 -3.698
H -0.353 0.992 -1.294
H -1.921 -1.260 0.666
H -0.178 0.079 -3.488
H 0.408 -1.993 -1.259
H 0.553 -0.868 0.954
C -1.482 -0.358 1.126
C 0.416 1.268 1.265
H 0.105 0.744 3.303
C 0.893 1.172 2.685
H 1.160 2.158 3.051
H 1.758 0.510 2.737

Structure: CC(=O)[C@@H](C=O)/C=C/C(F)F

19
C7H9FO2
H -0.138 2.583 0.590
H 2.149 -1.459 1.379
C -0.387 1.717 1.225
H 3.448 -0.238 1.471
C 0.092 0.375 0.689
H 2.059 -0.196 2.595
F -1.807 -2.260 -2.716
C 2.382 -0.411 1.575
C -1.992 -0.944 -2.305
O -0.985 1.839 2.263
O 2.146 1.206 -0.171
C -0.476 0.151 -0.681
H -0.235 -0.396 1.384
H -1.509 -0.293 -3.032
H -3.067 -0.760 -2.310
C -1.416 -0.755 -0.946
C 1.619 0.453 0.616
H -1.807 -1.390 -0.159
H -0.077 0.779 -1.469

Structure: CC(=O)[C@@H](C=O)/C=C/CF